## Calculated enthalpies of homolysis (gas phase, 298.15 K, some bonds left out, ±2 kJ/mol)

### N#CC1CNCOC1

| bond | radicals formed | enthalpy of homolysis (kJ/mol) |
| --- | --- | --- |
| C-C | [C]#N + [CH]1CNCOC1 | 506 |
| C-H | N#CC1[CH]OCNC1 + [H] | 419 |
| N-H | N#CC1C[N]COC1 + [H] | 417 |
| C-H | N#CC1CN[CH]OC1 + [H] | 404 |
| C-H | N#CC1[CH]NCOC1 + [H] | 403 |
| C-H | N#C[C]1CNCOC1 + [H] | 388 |

### CSc1cccc(NCBr)c1

| bond | radicals formed | enthalpy of homolysis (kJ/mol) |
| --- | --- | --- |
| C-H | CSc1cc[c]c(NCBr)c1 + [H] | 475 |
| C-H | CSc1[c]ccc(NCBr)c1 + [H] | 473 |
| C-H | CSc1c[c]cc(NCBr)c1 + [H] | 471 |
| C-H | CSc1[c]c(NCBr)ccc1 + [H] | 467 |
| C-N | CSc1c[c]ccc1 + [NH]CBr | 433 |
| C-H | CSc1cccc(N[CH]Br)c1 + [H] | 402 |
| C-H | [CH2]Sc1cccc(NCBr)c1 + [H] | 391 |
| N-H | CSc1cccc([N]CBr)c1 + [H] | 380 |
| C-S | C[S] + BrCNc1c[c]ccc1 | 362 |
| C-N | CSc1cccc([NH])c1 + [CH2]Br | 318 |
| C-S | [CH3] + [S]c1cccc(NCBr)c1 | 282 |
| C-Br | [CH2]Nc1cccc(SC)c1 + [Br] | 273 |

### CC(=O)NCC(N)CBr

| bond | radicals formed | enthalpy of homolysis (kJ/mol) |
| --- | --- | --- |
| N-H | CC(=O)[N]CC(N)CBr + [H] | 450 |
| N-H | CC(=O)NCC([NH])CBr + [H] | 421 |
| C-H | CC(=O)NCC(N)[CH]Br + [H] | 414 |
| C-H | [CH2]C(=O)NCC(N)CBr + [H] | 411 |
| C-N | CC([NH])=O + [CH2]C(N)CBr | 407 |
| C-N | C[C]=O + [NH]CC(N)CBr | 402 |
| C-H | CC(=O)N[CH]C(N)CBr + [H] | 385 |
| C-C | [CH3] + NC(CBr)CN[C]=O | 371 |
| C-N | CC(=O)NC[CH]CBr + [NH2] | 353 |
| C-C | CC(=O)NC[CH]N + [CH2]Br | 346 |
| C-C | [CH2]NC(C)=O + N[CH]CBr | 302 |
| C-Br | [CH2]C(N)CNC(C)=O + [Br] | 300 |

### CS(=O)(=O)c1cnccc1C(F)(F)F

| bond | radicals formed | enthalpy of homolysis (kJ/mol) |
| --- | --- | --- |
| C-F | CS(=O)(=O)c1cnccc1[C](F)F + [F] | 488 |
| C-H | CS(=O)(=O)c1cnc[c]c1C(F)(F)F + [H] | 480 |
| C-H | CS(=O)(=O)c1[c]nccc1C(F)(F)F + [H] | 459 |
| C-H | CS(=O)(=O)c1cn[c]cc1C(F)(F)F + [H] | 454 |
| C-H | [CH2]S(=O)(=O)c1cnccc1C(F)(F)F + [H] | 436 |
| C-C | CS(=O)(=O)c1[c]ccnc1 + F[C](F)F | 433 |
| C-S | C[S](=O)=O + FC(F)(F)c1[c]cncc1 | 321 |
| C-S | [CH3] + O=[S](=O)c1cnccc1C(F)(F)F | 302 |

### CC(C)(C)c1cc2ccc(CN)cc2o1

| bond | radicals formed | enthalpy of homolysis (kJ/mol) |
| --- | --- | --- |
| C-H | CC(C)(C)c1[c]c2ccc(CN)cc2o1 + [H] | 501 |
| C-H | CC(C)(C)c1cc2ccc(CN)[c]c2o1 + [H] | 480 |
| C-H | CC(C)(C)c1cc2[c]cc(CN)cc2o1 + [H] | 473 |
| C-H | CC(C)(C)c1cc2c[c]c(CN)cc2o1 + [H] | 472 |
| C-C | C[C](C)C + NCc1ccc2c[c]oc2c1 | 460 |
| C-H | [CH2]C(C)(C)c1cc2ccc(CN)cc2o1 + [H] | 431 |
| N-H | CC(C)(C)c1cc2ccc(C[NH])cc2o1 + [H] | 420 |
| C-C | CC(C)(C)c1cc2cc[c]cc2o1 + [CH2]N | 399 |
| C-H | CC(C)(C)c1cc2ccc([CH]N)cc2o1 + [H] | 334 |
| C-C | [CH3] + C[C](C)c1cc2ccc(CN)cc2o1 | 304 |
| C-N | [CH2]c1ccc2cc(C(C)(C)C)oc2c1 + [NH2] | 302 |

### COC(=O)C(=S)Cc1ccc(C(F)(F)F)cc1

| bond | radicals formed | enthalpy of homolysis (kJ/mol) |
| --- | --- | --- |
| C-F | COC(=O)C(=S)Cc1ccc([C](F)F)cc1 + [F] | 498 |
| C-H | COC(=O)C(=S)Cc1c[c]c(C(F)(F)F)cc1 + [H] | 477 |
| C-H | COC(=O)C(=S)Cc1[c]cc(C(F)(F)F)cc1 + [H] | 476 |
| C-C | COC(=O)C(=S)Cc1cc[c]cc1 + F[C](F)F | 463 |
| C-H | [CH2]OC(=O)C(=S)Cc1ccc(C(F)(F)F)cc1 + [H] | 416 |
| C-C | CO[C]=O + FC(F)(F)c1ccc(C[C]=S)cc1 | 352 |
| C-C | [CH2]C(=S)C(=O)OC + FC(F)(F)c1cc[c]cc1 | 351 |
| C-O | C[O] + O=[C]C(=S)Cc1ccc(C(F)(F)F)cc1 | 336 |
| C-H | COC(=O)C(=S)[CH]c1ccc(C(F)(F)F)cc1 + [H] | 327 |
| C-C | COC(=O)[C]=S + [CH2]c1ccc(C(F)(F)F)cc1 | 298 |